**Reaction thermochemistry (computed, gas phase, 298.15 K, ±3 kJ/mol)**

reaction	type	reaction enthalpy (kJ/mol)	Gibbs energy of reaction (kJ/mol)
COCOc1cccc(C(C)(C)C)c1 + nitric acid, O[N+](=O)[O-] ⇌ COCOc1cccc(C(C)(C)C)c1[N+](=O)[O-] + water, O	nitration of the aromatic ring with nitric acid	-92.8	-85.1
COCOc1cccc(C(C)(C)C)c1 + methane, C ⇌ ethane, CC + COCOc1cccc(C(C)C)c1	exchange of groups with methane	15.7	8.5
COCOc1cccc(C(C)=O)c1 + chlorine, ClCl ⇌ COCOc1cc(C(C)=O)ccc1Cl + hydrogen chloride, Cl	chlorination of the aromatic ring	-116.1	-113.9
COCOc1cccc(C(C)=O)c1 + methane, C ⇌ acetaldehyde, CC=O + COCOc1cccc(C)c1	exchange of groups with methane	43.1	31.0
COCOc1cccc(C(C)C)c1 + chlorine, ClCl ⇌ COCOc1cccc(C(C)CCl)c1 + hydrogen chloride, Cl	chlorination of a saturated carbon	-121.3	-118.6
COCOc1cccc(C(C)C)c1 + chlorine, ClCl ⇌ COCOc1ccc(Cl)c(C(C)C)c1 + hydrogen chloride, Cl	chlorination of the aromatic ring	-121.7	-118.1
COCOc1cccc(C(F)(F)F)c1 + nitric acid, O[N+](=O)[O-] ⇌ COCOc1cccc(C(F)(F)F)c1[N+](=O)[O-] + water, O	nitration of the aromatic ring with nitric acid	-83.2	-76.8
COCOc1cccc(C(F)(F)F)c1 + chlorine, ClCl ⇌ COCOc1cc(Cl)cc(C(F)(F)F)c1 + hydrogen chloride, Cl	chlorination of the aromatic ring	-119.1	-116.5